**Bond lengths and angles, calculated (isolated molecules, atoms numbered as in the SMILES, hydrogens last)**

NCSCCF

bond    length (Å)
N1-C2   1.436
C2-S3   1.836
S3-C4   1.806
C4-C5   1.507
C5-F6   1.394
N1-H7   1.010
N1-H8   1.010
C2-H9   1.088
C2-H10  1.088
C4-H11  1.091
C4-H12  1.091
C5-H13  1.090
C5-H14  1.088

angle     value (degrees)
N1-C2-S3  118.7
C2-S3-C4  102.6
S3-C4-C5  116.1
C4-C5-F6  110.2

CP(C)C[C@@H](C=O)CO

bond    length (Å)
C1-P2   1.835
P2-C3   1.838
P2-C4   1.847
C4-C5   1.535
C5-C6   1.507
C6=O7   1.210
C5-C8   1.524
C8-O9   1.414
C1-H10  1.091
C1-H11  1.089
C1-H12  1.089
C3-H13  1.089
C3-H14  1.090
C3-H15  1.092
C4-H16  1.092
C4-H17  1.095
C5-H18  1.098
C6-H19  1.105
C8-H20  1.088
C8-H21  1.093
O9-H22  0.962

angle     value (degrees)
C1-P2-C3  99.0
C1-P2-C4  98.4
C3-P2-C4  99.0
P2-C4-C5  112.6
C4-C5-C6  108.7
C4-C5-C8  112.6
C6-C5-C8  111.4
C5-C6-O7  124.6
C5-C8-O9  112.1

C#C[C@@H]1C[C@@H](OCC)[C@@H](C#N)C[C@H]1Cl

bond      length (Å)
C1#C2     1.205
C2-C3     1.461
C3-C4     1.537
C4-C5     1.523
C5-O6     1.411
O6-C7     1.420
C7-C8     1.508
C5-C9     1.531
C9-C10    1.464
C10#N11   1.156
C9-C12    1.533
C12-C13   1.519
C13-Cl14  1.786
C13-C3    1.530
C1-H15    1.062
C3-H16    1.092
C4-H17    1.093
C4-H18    1.089
C5-H19    1.095
C7-H20    1.095
C7-H21    1.095
C8-H22    1.089
C8-H23    1.088
C8-H24    1.088
C9-H25    1.093
C12-H26   1.088
C12-H27   1.089
C13-H28   1.090

angle       value (degrees)
C1-C2-C3    177.8
C2-C3-C4    110.1
C2-C3-C13   112.0
C4-C3-C13   109.6
C3-C4-C5    111.5
C4-C5-O6    111.4
C4-C5-C9    109.5
O6-C5-C9    107.0
C5-O6-C7    113.6
O6-C7-C8    107.9
C5-C9-C10   110.5
C5-C9-C12   110.6
C10-C9-C12  111.0
C9-C10-N11  179.5